Calculated vibrations (isolated molecules, harmonic)

O=CCBCF, C3H6BFO

Vibrational wavenumbers, cm⁻¹: 59, 84, 140, 180, 280, 463, 561, 566, 617, 813, 869, 969, 1014, 1077, 1082, 1148, 1169, 1263, 1306, 1370, 1405, 1427, 1442, 1783, 2618, 2918, 2972, 3015, 3055, 3122
Zero-point energy: 2.404 eV
Entropy at 298.15 K (vibrations below 60 cm^-1 counted as 60): 354.0 J/(mol K)
Rotational constants (GHz): 9.965, 1.461, 1.367

C=CCCC(=C=O)S(C)(=O)=O, C7H10O3S

Vibrational wavenumbers, cm⁻¹: 32, 50, 68, 93, 130, 136, 190, 222, 253, 313, 328, 386, 427, 442, 454, 512, 574, 598, 655, 672, 783, 830, 930, 950, 967, 974, 980, 1017, 1028, 1065, 1157, 1180, 1244, 1251, 1323, 1345, 1354, 1366, 1377, 1394, 1458, 1461, 1463, 1480, 1497, 1694, 2197, 3041, 3048, 3061, 3093, 3107, 3136, 3146, 3165, 3178, 3238
Zero-point energy: 4.433 eV
Entropy at 298.15 K (vibrations below 60 cm^-1 counted as 60): 461.6 J/(mol K)
Rotational constants (GHz): 1.448, 0.735, 0.622

OCCCCCF, C5H11FO

Vibrational wavenumbers, cm⁻¹: 50, 86, 113, 159, 206, 262, 313, 323, 504, 507, 745, 810, 880, 911, 934, 1000, 1062, 1102, 1107, 1114, 1153, 1191, 1231, 1280, 1301, 1327, 1342, 1386, 1396, 1420, 1423, 1429, 1479, 1483, 1510, 1515, 1522, 3012, 3018, 3027, 3034, 3052, 3060, 3076, 3090, 3106, 3111, 3857
Zero-point energy: 4.340 eV
Entropy at 298.15 K (vibrations below 60 cm^-1 counted as 60): 383.6 J/(mol K)
Rotational constants (GHz): 6.175, 0.943, 0.905

CC(C)(C)c1nc(Br)co1, C7H10BrNO

Vibrational wavenumbers, cm⁻¹: 27, 112, 129, 213, 224, 239, 274, 277, 304, 341, 348, 400, 433, 502, 613, 636, 755, 770, 849, 955, 956, 962, 967, 972, 1055, 1056, 1133, 1163, 1190, 1249, 1266, 1282, 1357, 1401, 1408, 1433, 1484, 1492, 1495, 1507, 1511, 1523, 1581, 1605, 3036, 3038, 3045, 3115, 3117, 3122, 3125, 3126, 3135, 3311
Zero-point energy: 4.378 eV
Entropy at 298.15 K (vibrations below 60 cm^-1 counted as 60): 423.3 J/(mol K)
Rotational constants (GHz): 2.572, 0.421, 0.393